## Electron affinities of radicals (computed, isolated molecules, 298.15 K, ±1.9 kJ/mol)

| radical | anion | electron affinity (kJ/mol) |
| --- | --- | --- |
| NC1CNC([N]O)C1 | NC1CNC([N-]O)C1 | 56 |
| NC1CNC(N[O])C1 | NC1CNC(N[O-])C1 | 77 |
| [NH]C1CCSCC1 | [NH-]C1CCSCC1 | 101 |
| NC1C[N]CC1(F)CCO | NC1C[N-]CC1(F)CCO | 108 |
| NC1CC[N]CNC1 | NC1CC[N-]CNC1 | 111 |
| NC1CCSCCC[N]1 | NC1CCSCCC[N-]1 | 112 |
| [NH]C1CCSCCCN1 | [NH-]C1CCSCCCN1 | 112 |
| NC1CCNC[N]C1 | NC1CCNC[N-]C1 | 114 |
| [NH]C1CCSC1 | [NH-]C1CCSC1 | 117 |
| [NH]C1CCOCN1 | [NH-]C1CCOCN1 | 123 |
| NC1C[N]CC(O)C1 | NC1C[N-]CC(O)C1 | 123 |
| [NH]C1CCNCNC1 | [NH-]C1CCNCNC1 | 127 |
| [NH]C1CNC(NO)C1 | [NH-]C1CNC(NO)C1 | 130 |
| NC1CCOC[N]1 | NC1CCOC[N-]1 | 140 |
| NC1C[N]C(NO)C1 | NC1C[N-]C(NO)C1 | 142 |
| [NH]C1CNCC(O)C1 | [NH-]C1CNCC(O)C1 | 168 |
| NC1CNC[C](C(=O)O)C1 | NC1CNC[C-](C(=O)O)C1 | 172 |
| [NH]C1CCN1CCO | [NH-]C1CCN1CCO | 185 |
| NC1CCN1CC[O] | NC1CCN1CC[O-] | 222 |
| NC1CNCC([O])C1 | NC1CNCC([O-])C1 | 224 |
| NC1CNCC1(F)CC[O] | NC1CNCC1(F)CC[O-] | 237 |
| NC1CNCC(C([O])=O)C1 | NC1CNCC(C(=O)[O-])C1 | 349 |